Electron affinities of radicals (computed, isolated molecules, 298.15 K, ±0.5 kcal/mol)

| radical | anion | electron affinity (kcal/mol) |
| --- | --- | --- |
| [N-]=[N+]=NC(=O)[CH]C(N)=O | [N-]=[N+]=NC(=O)[CH-]C(N)=O | 62.9 |
| [N-]=[N+]=NC(=O)CC([NH])=O | [N-]=[N+]=NC(=O)CC([NH-])=O | 76.7 |
| [C]#CCC(O)Cl | [C-]#CCC(O)Cl | 82.0 |